Enthalpies of isomers of C4H3F2N3O2 (computed, isolated molecules, 298.15 K, ±0.5 kcal/mol):

isomer                         relative enthalpy (kcal/mol)
O=C(O)c1ncnn1C(F)F             0.0
CC(=O)C(F)(F)c1nnno1           61.1
O=[N+]([O-])c1cc(C(F)F)[nH]n1  81.2
O/N=C/c1nnoc1C(F)F             84.9